Distorted molecules: calculated positions (Å), relaxed positions (Å), forces (kJ/mol/Å, ±0.9) and work on the way back, half of force times distance (kJ/mol); atoms in the order of the SMILES, hydrogens last

C=CCC1=CC1

{"atoms": ["C", "C", "C", "C", "C", "C", "H", "H", "H", "H", "H", "H", "H", "H"],
 "positions": [[1.932, 1.52, -0.051], [1.209, 0.778, 0.556], [0.646, -0.492, 0.073], [-0.751, -0.464, 0.003], [-1.92, -0.015, -0.089], [-1.911, -1.382, -0.425], [2.422, 1.197, -0.962], [2.379, 2.571, 0.373], [0.711, 1.138, 1.57], [0.996, -1.272, 0.841], [1.196, -0.754, -0.78], [-2.451, 0.957, 0.16], [-2.349, -2.118, 0.282], [-2.084, -1.623, -1.552]],
 "relaxed_positions": [[2.044, 1.579, -0.052], [1.175, 0.821, 0.612], [0.685, -0.51, 0.132], [-0.782, -0.539, -0.051], [-1.937, 0.044, -0.016], [-1.949, -1.401, -0.449], [2.458, 1.255, -0.998], [2.364, 2.537, 0.33], [0.766, 1.171, 1.554], [0.955, -1.296, 0.844], [1.168, -0.772, -0.812], [-2.537, 0.915, 0.168], [-2.314, -2.161, 0.237], [-2.098, -1.641, -1.498]],
 "forces": [[813.7, 837.9, -396.4], [-759.9, -378.8, 751.2], [281.7, -101.2, 304.1], [-25.9, -246.8, -134.3], [-252.4, 578.6, 177.9], [-75.7, -260.5, -198.3], [-12.5, 18.8, -29.5], [-134.1, -261.0, -101.4], [110.4, -74.1, -187.9], [-70.7, 65.7, -90.1], [11.0, -58.4, -168.1], [26.5, -157.0, -65.0], [43.8, 30.1, -55.4], [44.2, 6.7, 193.1]],
 "work": [[70.5], [25.8], [15.4], [13.3], [25.7], [6.3], [0.9], [7.6], [3.3], [0.5], [3.1], [1.9], [1.4], [4.8]]}

Sum of the work: 180.4 kJ/mol. Energy above the relaxed shape: 178.7 kJ/mol

FC/C=C/C1CC1

{"atoms": ["F", "C", "C", "C", "C", "C", "C", "H", "H", "H", "H", "H", "H", "H", "H", "H"],
 "positions": [[-0.734, -1.782, 3.075], [-0.955, -0.643, 2.442], [-0.221, -0.505, 1.093], [-0.606, -0.335, -0.048], [-0.023, -0.049, -1.397], [0.466, 1.207, -1.586], [1.298, 0.128, -1.52], [-0.654, 0.047, 3.067], [-2.116, -0.35, 2.189], [0.851, -0.672, 1.215], [-1.832, -0.108, -0.078], [-0.542, -0.656, -2.117], [0.501, 1.918, -1.092], [0.448, 1.554, -2.891], [1.956, -0.435, -2.22], [1.959, 0.263, -0.492]],
 "relaxed_positions": [[-0.793, -1.781, 3.019], [-0.948, -0.533, 2.417], [-0.171, -0.478, 1.15], [-0.743, -0.242, -0.032], [-0.043, -0.107, -1.326], [0.502, 1.242, -1.736], [1.437, 0.113, -1.407], [-0.596, 0.204, 3.139], [-2.01, -0.381, 2.234], [0.897, -0.639, 1.228], [-1.821, -0.115, -0.065], [-0.481, -0.681, -2.132], [0.416, 2.039, -1.014], [0.396, 1.538, -2.768], [1.967, -0.359, -2.221], [1.993, 0.181, -0.485]],
 "forces": [[-13.0, -211.4, 28.8], [-380.5, 29.4, -538.6], [439.1, -234.4, 851.2], [-794.7, 264.8, -735.0], [-674.6, -564.8, 347.8], [-112.8, -268.6, -1591.0], [1144.4, -292.5, 338.6], [157.6, 381.0, 281.7], [226.9, -132.8, 79.9], [20.3, 3.7, 21.0], [267.1, -74.2, -17.8], [-17.0, 43.9, -55.4], [29.1, 1091.6, 831.1], [-50.1, -48.6, 376.7], [-82.4, 116.5, 0.2], [-159.3, -103.6, -219.2]],
 "work": [[-0.5], [7.0], [32.1], [60.9], [35.5], [112.6], [100.9], [44.6], [15.9], [0.7], [1.6], [-0.7], [97.2], [24.9], [4.0], [0.8]]}

Sum of the work: 537.3 kJ/mol. Energy above the relaxed shape: 538.7 kJ/mol